Heats of reaction (calculated, isolated molecules, 298.15 K, ±3 kJ/mol)

reaction	type	reaction enthalpy (kJ/mol)	ΔG (kJ/mol)	log10 K
C=CC(N)(Cl)C(=O)NCNC(C)=O + Cl -> C=CC(N)C(=O)NCNC(C)=O + ClCl	reverse of the chlorination of a saturated carbon	129.2	124.6	-21.8
CC(=O)NCNC(=O)C(N)CCO -> C=CC(N)C(=O)NCNC(C)=O + O	reverse of the addition of water to the C=C bond	46.4	-1.9	0.3
C=CC(N)C(=O)NC(Cl)NC(C)=O + Cl -> C=CC(N)C(=O)NCNC(C)=O + ClCl	reverse of the chlorination of a saturated carbon	114.2	111.7	-19.6
CC(=O)NCNC(=O)C(N)C(C)O -> C=CC(N)C(=O)NCNC(C)=O + O	reverse of the addition of water to the C=C bond	59.7	11.5	-2.0
C=CC(C)N + CC(=O)NCNC=O -> C=CC(N)C(=O)NCNC(C)=O + C	reverse of the exchange of groups with methane	-39.2	-27.2	4.8
CC(=O)NCNC(=O)C(N)C(C)Cl -> C=CC(N)C(=O)NCNC(C)=O + Cl	reverse of the addition of hydrogen chloride to the C=C bond	75.7	29.4	-5.2
CCC(N)C(=O)NCNC(C)=O -> C=CC(N)C(=O)NCNC(C)=O + [H][H]	reverse of the hydrogenation of the C=C bond	129.2	94.1	-16.5
C=CCN + CC(=O)NCNC(C)=O -> C=CC(N)C(=O)NCNC(C)=O + C	reverse of the exchange of groups with methane	-24.4	-12.0	2.1
CC + N=COCCC(=O)O -> CC(=N)OCCC(=O)O + C	reverse of the exchange of groups with methane	-38.6	-30.8	5.4
CCC(=O)O + COC(C)=N -> CC(=N)OCCC(=O)O + C	reverse of the exchange of groups with methane	-19.9	-4.4	0.8
COC(=O)CCOC(C)=N + O -> CC(=N)OCCC(=O)O + CO	reverse of the esterification with methanol	19.3	19.0	-3.3
N=C(CCl)OCCC(=O)O + Cl -> CC(=N)OCCC(=O)O + ClCl	reverse of the chlorination of a saturated carbon	106.6	107.9	-18.9
CNC(=O)CCOC(C)=N + O -> CC(=N)OCCC(=O)O + CN	reverse of the condensation of the acid with methylamine	30.2	30.6	-5.4
CCOC(C)=N + O=C=O -> CC(=N)OCCC(=O)O	reverse of the loss of carbon dioxide	29.6	79.6	-13.9
CC(=N)OCC(Cl)C(=O)O + Cl -> CC(=N)OCCC(=O)O + ClCl	reverse of the chlorination of a saturated carbon	102.8	104.6	-18.3
CC(N)OCCC(=O)O -> CC(=N)OCCC(=O)O + [H][H]	reverse of the hydrogenation of the C=N bond	53.1	21.1	-3.7